Reaction enthalpies from bond strengths, computed (gas phase, 298.15 K, bond dissociation enthalpies in kcal/mol, from a machine-learned potential, ±0.5 kcal/mol)

CC(CCN)C(=O)OO + C (methane) → CCCN + CCC(=O)OO
Broken: C-C in CC(CCN)C(=O)OO 83.0, C-H in C (methane) 104.7
Formed: C-C in CCCN 89.7, C-H in CCC(=O)OO 93.5
ΔH = 187.7 - 183.2 = 4.5 kcal/mol

CC(CCN)C(N)=O + S (hydrogen sulfide) → NS + CC(C=O)CCN
Broken: N-C in CC(CCN)C(N)=O 100.6, S-H in S (hydrogen sulfide) 90.9
Formed: N-S in NS 66.6, C-H in CC(C=O)CCN 89.4
ΔH = 191.5 - 156.0 = 35.5 kcal/mol

CC(CCN)N(C)C + N (ammonia) → CC(N)N(C)C + CCN (ethylamine)
Broken: C-C in CC(CCN)N(C)C 81.1, N-H in N (ammonia) 107.2
Formed: C-N in CC(N)N(C)C 81.3, C-H in CCN (ethylamine) 101.7
ΔH = 188.3 - 183.0 = 5.3 kcal/mol

CC(CCN)OS(C)(=O)=O + OO (hydrogen peroxide) → CS(=O)(=O)O + CC(CCN)OO
Broken: S-O in CC(CCN)OS(C)(=O)=O 84.0, O-O in OO (hydrogen peroxide) 50.1
Formed: S-O in CS(=O)(=O)O 90.4, O-O in CC(CCN)OO 47.7
ΔH = 134.1 - 138.1 = -4.0 kcal/mol